Proton affinities, calculated (isolated molecules, 298.15 K, ±2 kJ/mol)

COP(=O)(CCC(=O)O)OC:

ion formed: atom, proton affinity (kJ/mol)
COP(=[OH+])(CCC(=O)O)OC: O, 932

COP(=O)(CCCO)OC:

COP(=[OH+])(CCCO)OC: O, 941
COP(=O)(CCCO)[OH+]C: O, 846

COP(=O)(CCF)OC:

COP(=[OH+])(CCF)OC: O, 900
COP(=O)(CCF)[OH+]C: O, 793

COP(=O)(CCO)OC:

COP(=[OH+])(CCO)OC: O, 918
COP(=O)(CCO)[OH+]C: O, 824

COP(=O)(CCl)OC:

COP(=[OH+])(CCl)OC: O, 874
COP(=O)(CCl)[OH+]C: O, 758

COP(=O)(CF)OC:

COP(=[OH+])(CF)OC: O, 868
COP(=O)(CF)[OH+]C: O, 753

COP(=O)(COc1ccccc1)OC:

COP(=[OH+])(COc1ccccc1)OC: O, 894
COP(=O)(COc1ccccc1)[OH+]C: O, 793